Calculated positions (nm) and forces (kJ/mol/nm, ±9), one bond to hydrogen stretched or pressed. Atoms in the order of the SMILES, hydrogens last

molecule	bond	relaxed length (nm)	length (nm)	force on H, away from its neighbour (kJ/mol/nm)	energy above the relaxed shape (kJ/mol)
CC(=O)C[C@@H]1CC[C@H](OC(F)(F)F)CC1	C5–H21	0.1095	0.1424	-4116	92.0
C=C[C@H](C)O/C=C/C(C)=O	C6–H18	0.1082	0.1405	-4644	101.2
N#Cc1ccc(CSCCN)cc1	C10–H20	0.1095	0.1315	-3542	48.1

CC(=O)C[C@@H]1CC[C@H](OC(F)(F)F)CC1

atom x y z Fx Fy Fz
C1 -0.1749 -0.1823 -0.3691 4 14 -12
C2 -0.1833 -0.0992 -0.2436 -77 61 -33
O3 -0.2565 -0.0031 -0.2356 29 -45 -78
C4 -0.0962 -0.1440 -0.1281 -289 143 166
C5 -0.0832 -0.0425 -0.0158 -2858 942 753
C6 -0.0012 0.0788 -0.0593 -394 109 95
C7 0.0125 0.1803 0.0535 9 63 16
C8 0.0705 0.1174 0.1789 0 -3 2
O9 0.2068 0.0737 0.1503 -12 -3 -9
C10 0.3031 0.1480 0.2040 16 23 -8
F11 0.4202 0.1006 0.1646 15 -6 0
F12 0.3011 0.1468 0.3381 -6 -5 12
F13 0.2962 0.2771 0.1679 -2 -9 0
C14 -0.0069 -0.0058 0.2217 18 -12 22
C15 -0.0203 -0.1063 0.1078 -344 113 87
H16 -0.0790 -0.1634 -0.4177 -5 -4 4
H17 -0.1786 -0.2886 -0.3454 1 -17 3
H18 -0.2555 -0.1559 -0.4369 8 2 9
H19 0.0024 -0.1719 -0.1667 26 54 20
H20 -0.1405 -0.2370 -0.0908 3 -7 7
H21 -0.2141 0.0026 0.0175 3785 -1303 -956
H22 -0.0478 0.1262 -0.1457 16 -12 9
H23 0.0984 0.0451 -0.0897 10 -80 12
H24 0.0745 0.2646 0.0231 0 -23 -1
H25 -0.0862 0.2200 0.0792 19 -27 -22
H26 0.0745 0.1897 0.2603 -8 -2 -7
H27 0.0420 -0.0508 0.3081 17 -1 -1
H28 -0.1061 0.0270 0.2535 -8 -12 -21
H29 0.0786 -0.1452 0.0820 7 32 -62
H30 -0.0803 -0.1913 0.1409 19 17 -8

C=C[C@H](C)O/C=C/C(C)=O

atom x y z Fx Fy Fz
C1 0.0855 0.0365 0.2612 -26 -15 -5
C2 0.1302 -0.0378 0.1603 11 18 -2
C3 0.0451 -0.1335 0.0827 -12 -3 128
C4 0.0879 -0.2770 0.1046 12 2 -32
O5 0.0600 -0.1103 -0.0586 -79 250 -481
C6 -0.0030 -0.0049 -0.1125 973 -135 -3765
C7 -0.0826 0.0848 -0.0522 21 79 -398
C8 -0.1479 0.1937 -0.1259 4 30 -80
C9 -0.1224 0.2096 -0.2741 -44 29 6
O10 -0.2218 0.2708 -0.0673 -12 9 39
H11 -0.0187 0.0345 0.2906 5 -1 -3
H12 0.1514 0.1011 0.3171 12 9 7
H13 0.2346 -0.0345 0.1312 -2 0 -2
H14 -0.0600 -0.1210 0.1094 -19 8 2
H15 0.0265 -0.3444 0.0451 -2 4 -3
H16 0.0778 -0.3027 0.2097 -9 1 13
H17 0.1920 -0.2896 0.0755 4 -5 -2
H18 0.0238 0.0018 -0.2503 -861 -256 4557
H19 -0.1030 0.0830 0.0537 43 -57 11
H20 -0.1804 0.2942 -0.3099 -8 10 16
H21 -0.1518 0.1199 -0.3285 -2 23 1
H22 -0.0167 0.2273 -0.2933 -6 0 -5

N#Cc1ccc(CSCCN)cc1

atom x y z Fx Fy Fz
N1 -0.2026 -0.4800 0.2059 -23 -42 35
C2 -0.1589 -0.3935 0.1426 30 40 -44
C3 -0.1046 -0.2865 0.0641 -18 33 -4
C4 -0.1747 -0.1665 0.0521 38 -1 -14
C5 -0.1214 -0.0631 -0.0239 7 -44 17
C6 0.0012 -0.0782 -0.0885 3 6 -6
C7 0.0585 0.0350 -0.1682 -6 -27 17
S8 0.2012 0.1142 -0.0876 1 3 22
C9 0.1318 0.1632 0.0724 197 152 -94
C10 0.0711 0.3023 0.0744 1981 2025 -571
N11 -0.0363 0.3140 -0.0242 298 85 167
C12 0.0707 -0.1987 -0.0754 11 16 -3
C13 0.0187 -0.3025 -0.0001 -36 -10 14
H14 -0.2696 -0.1547 0.1023 -6 -3 4
H15 -0.1744 0.0308 -0.0325 -9 15 -6
H16 0.0990 -0.0010 -0.2627 1 1 -5
H17 -0.0186 0.1087 -0.1890 -9 11 -7
H18 0.2148 0.1578 0.1428 -19 12 -7
H19 0.0582 0.0883 0.1017 -41 32 3
H20 0.1667 0.3910 0.0573 -2544 -2409 523
H21 0.0282 0.3190 0.1733 144 155 -51
H22 -0.0871 0.4002 -0.0094 9 -14 6
H23 0.0049 0.3210 -0.1165 -11 -31 4
H24 0.1668 -0.2102 -0.1238 -8 5 0
H25 0.0721 -0.3958 0.0097 13 -12 1